Conformers, calculated (isolated molecules, atoms numbered as in the SMILES, hydrogens last, from a machine-learned potential, ±0.1 kcal/mol):

O=C[C@H](/C=C\CCl)c1ccco1

{"conformer": "1", "shape": "O1-C2-C3-C4 -104°; C2-C3-C4-C5 82°; C4-C5-C6-Cl7 110°; C2-C3-C8-C9 -112°", "energy_above_the_lowest_kcal_per_mol": 0.00}
{"conformer": "2", "shape": "O1-C2-C3-C4 -105°; C2-C3-C4-C5 83°; C4-C5-C6-Cl7 104°; C2-C3-C8-C9 -111°", "energy_above_the_lowest_kcal_per_mol": 0.01}
{"conformer": "3", "shape": "O1-C2-C3-C4 -2°; C2-C3-C4-C5 162°; C4-C5-C6-Cl7 -106°; C2-C3-C8-C9 111°", "energy_above_the_lowest_kcal_per_mol": 0.24}
{"conformer": "4", "shape": "O1-C2-C3-C4 2°; C2-C3-C4-C5 -55°; C4-C5-C6-Cl7 -127°; C2-C3-C8-C9 113°", "energy_above_the_lowest_kcal_per_mol": 0.48}
{"conformer": "5", "shape": "O1-C2-C3-C4 -111°; C2-C3-C4-C5 73°; C4-C5-C6-Cl7 -121°; C2-C3-C8-C9 -107°", "energy_above_the_lowest_kcal_per_mol": 0.68}

O=C[C@H](/C=C\CF)C(=O)O

{"conformer": "1", "shape": "O1-C2-C3-C4 -100°; C2-C3-C4-C5 80°; C4-C5-C6-F7 137°; C2-C3-C8-O9 68°; C3-C8-O10-H17 178°", "energy_above_the_lowest_kcal_per_mol": 0.00}
{"conformer": "2", "shape": "O1-C2-C3-C4 -28°; C2-C3-C4-C5 70°; C4-C5-C6-F7 132°; C2-C3-C8-O9 115°; C3-C8-O10-H17 178°", "energy_above_the_lowest_kcal_per_mol": 0.17}
{"conformer": "3", "shape": "O1-C2-C3-C4 -10°; C2-C3-C4-C5 154°; C4-C5-C6-F7 -137°; C2-C3-C8-O9 18°; C3-C8-O10-H17 -178°", "energy_above_the_lowest_kcal_per_mol": 0.54}
{"conformer": "4", "shape": "O1-C2-C3-C4 -23°; C2-C3-C4-C5 -48°; C4-C5-C6-F7 -26°; C2-C3-C8-O9 -34°; C3-C8-O10-H17 178°", "energy_above_the_lowest_kcal_per_mol": 1.15}

O=C[C@H](/C=C/CF)C(F)(F)F

{"conformer": "1", "shape": "O1-C2-C3-C4 -109°; C2-C3-C4-C5 110°; C4-C5-C6-F7 0°; C2-C3-C8-F9 -56°", "energy_above_the_lowest_kcal_per_mol": 0.00}
{"conformer": "2", "shape": "O1-C2-C3-C4 -103°; C2-C3-C4-C5 25°; C4-C5-C6-F7 124°; C2-C3-C8-F9 63°", "energy_above_the_lowest_kcal_per_mol": 1.03}
{"conformer": "3", "shape": "O1-C2-C3-C4 -97°; C2-C3-C4-C5 -112°; C4-C5-C6-F7 -2°; C2-C3-C8-F9 -180°", "energy_above_the_lowest_kcal_per_mol": 1.06}
{"conformer": "4", "shape": "O1-C2-C3-C4 -90°; C2-C3-C4-C5 -116°; C4-C5-C6-F7 -124°; C2-C3-C8-F9 -178°", "energy_above_the_lowest_kcal_per_mol": 1.58}